**Computed conformers (gas phase, atoms numbered as in the SMILES, hydrogens last, ±0.1 kcal/mol)**

O=Cc1cc(-c2ccc(F)cc2)n[nH]1:

conformer  shape                               relative energy (kcal/mol)
1          O1-C2-C3-C4 180°; C4-C5-C6-C7 180°  0.00
2          O1-C2-C3-C4 0°; C4-C5-C6-C7 180°    2.70

O=Cc1cc(C(F)(F)F)n[nH]1:

conformer  shape                               relative energy (kcal/mol)
1          O1-C2-C3-C4 -180°; C4-C5-C6-F7 -1°  0.00
2          O1-C2-C3-C4 0°; C4-C5-C6-F7 -120°   3.01

O=Cc1cc([C@@H]2CO2)[nH]n1:

conformer  shape                                relative energy (kcal/mol)
1          O1-C2-C3-C4 0°; C4-C5-C6-C7 -120°    0.00
2          O1-C2-C3-C4 0°; C4-C5-C6-C7 48°      2.39
3          O1-C2-C3-C4 179°; C4-C5-C6-C7 -118°  3.93

O=Cc1cc(CO)n[nH]1:

conformer  shape                                                                                   relative energy (kcal/mol)
1          O1-C2-C3-C4 180°; C4-C5-C6-O7 -161°; C5-C6-O7-H14 -25°; hydrogen bond O7-H···N8 2.16 Å  0.00
2          O1-C2-C3-C4 180°; C4-C5-C6-O7 0°; C5-C6-O7-H14 -179°                                    0.65
3          O1-C2-C3-C4 0°; C4-C5-C6-O7 -169°; C5-C6-O7-H14 -16°; hydrogen bond O7-H···N8 2.11 Å    2.79
4          O1-C2-C3-C4 0°; C4-C5-C6-O7 0°; C5-C6-O7-H14 -180°                                      3.77